Geometry, computed (isolated molecules, Å, at the energy minimum):

**C=CS[C@@H](C=C)OC(F)(F)F, C6H7F3OS**

18
C6H7F3OS
H -1.892 3.014 1.826
H -1.392 0.374 -2.908
F 2.394 -2.199 -0.878
H 0.163 -2.018 0.050
C -1.790 1.950 1.979
H 0.355 0.572 -2.327
C -0.874 1.260 1.300
F 3.470 -0.398 -0.384
C 2.393 -1.107 -0.104
F 2.480 -1.534 1.156
H -1.910 -0.988 -0.961
H -0.224 1.734 0.576
C -0.916 -0.590 -1.112
O 1.318 -0.335 -0.324
C -0.631 0.161 -2.173
S -0.559 -0.437 1.607
H -2.437 1.477 2.704
C 0.050 -0.936 -0.027

Rotational constants (GHz): 1.477, 0.626, 0.534

**O=C(O)C(=O)C(=O)[SiH3], C3H4O4Si**

12
C3H4O4Si
O -2.423 -0.170 -1.281
H 2.459 -0.196 1.697
H 0.416 0.213 2.932
Si 1.295 0.689 1.853
O -0.126 -1.647 0.404
C 0.305 0.688 0.200
H -1.428 -1.006 -3.209
C -1.306 -0.587 -1.396
O 0.204 1.641 -0.544
H 1.709 2.082 2.069
C -0.346 -0.635 -0.214
O -0.759 -1.069 -2.513

Rotational constants (GHz): 3.416, 1.030, 0.916

**NS(=O)(=O)[C@@H](Br)c1nnco1, C3H4BrN3O3S**

15
C3H4BrN3O3S
N 0.563 0.098 1.346
C 1.888 -1.565 1.552
O 1.550 -1.532 0.241
C 0.722 -0.466 0.197
H -1.345 2.506 -0.348
O -2.183 -0.735 -0.258
S -1.612 0.387 -0.919
H 2.558 -2.336 1.884
H 0.138 -0.917 -1.793
N -1.652 1.648 0.087
O -2.053 0.830 -2.194
N 1.339 -0.634 2.248
C 0.130 -0.078 -1.102
H -1.203 1.451 0.976
Br 1.160 1.343 -1.917

Rotational constants (GHz): 0.924, 0.671, 0.459

**O=C(CCF)B(O)O, C3H6BFO3**

14
C3H6BFO3
O -0.797 2.125 0.979
C 1.659 -1.188 -0.884
H 2.743 -1.179 -0.791
H 1.278 0.869 -0.390
F 1.351 -0.933 -2.214
C 1.028 -0.127 -0.022
H -2.919 -0.142 0.428
H 1.432 -0.181 0.995
H 1.271 -2.175 -0.641
B -1.381 0.954 0.633
H -1.430 2.779 1.283
O -2.712 0.752 0.724
O -1.048 -1.297 -0.195
C -0.474 -0.257 0.094

Rotational constants (GHz): 3.941, 1.090, 0.946